A distorted molecule: computed positions (Å), displacements from the relaxed shape (Å), forces (meV/Å, ±9) and work on the way back, half of force times distance (meV); atoms in the order of the SMILES, hydrogens last

CC(C)[C@H]1C=C(C(F)F)C1:

Positions:
C1 -0.090 2.263 -1.079
C2 -0.621 0.824 -0.890
C3 -1.268 0.332 -2.133
C4 0.461 -0.068 -0.367
C5 1.071 0.192 0.999
C6 0.675 -0.965 1.488
C7 0.752 -1.599 2.831
F8 1.466 -2.791 2.717
F9 -0.394 -1.921 3.340
C10 0.017 -1.459 0.207
H11 0.323 2.701 -0.187
H12 -0.849 2.900 -1.418
H13 0.687 2.270 -1.873
H14 -1.425 0.907 -0.120
H15 -0.484 0.285 -2.913
H16 -2.082 0.954 -2.508
H17 -1.666 -0.677 -1.975
H18 1.248 -0.160 -1.182
H19 1.589 1.057 1.442
H20 1.318 -1.017 3.580
H21 -1.078 -1.574 0.254
H22 0.462 -2.312 -0.181

Displacements:
C1 0.002 -0.001 0.001
C2 0.009 -0.033 -0.026
C3 -0.010 0.018 0.007
C4 -0.007 0.007 0.010
C5 0.021 -0.001 0.001
C6 0.028 0.019 -0.006
C7 -0.038 0.024 0.012
F8 0.007 0.014 0.013
F9 0.041 0.003 0.006
C10 0.017 -0.008 -0.003
H11 -0.009 0.024 -0.022
H12 0.034 -0.036 -0.003
H13 -0.002 0.007 -0.030
H14 -0.027 0.015 -0.038
H15 0.032 0.015 0.027
H16 -0.007 0.002 -0.030
H17 -0.012 0.015 0.020
H18 0.018 0.024 -0.027
H19 -0.002 0.028 0.021
H20 -0.001 -0.013 0.037
H21 0.004 -0.005 -0.002
H22 0.015 0.021 0.065

Forces:
C1 1164 -1308 -644
C2 -818 1973 1637
C3 417 -918 -1137
C4 1363 -669 -1279
C5 254 1649 -177
C6 -942 -1270 763
C7 3233 189 -231
F8 -195 257 -158
F9 -2405 -418 599
C10 -1019 1768 1126
H11 236 -26 433
H12 -1236 883 -460
H13 -251 -33 486
H14 498 -179 -153
H15 -500 -126 77
H16 140 112 220
H17 87 145 -195
H18 -718 -11 822
H19 -249 -530 -315
H20 -257 66 -483
H21 414 -7 38
H22 784 -1543 -970

Work:
C1 -1
C2 58
C3 14
C4 14
C5 -2
C6 28
C7 61
F8 0
F9 48
C10 17
H11 6
H12 36
H13 7
H14 5
H15 8
H16 4
H17 1
H18 18
H19 10
H20 9
H21 -1
H22 42

Sum of the work: 382 meV. Energy above the relaxed shape: 374 meV